Vibrations (calculated, isolated molecules, harmonic)

**CCCNCN(C)C, C6H16N2**

Frequencies (harmonic, cm-1): 59, 60, 76, 139, 200, 236, 250, 260, 307, 340, 395, 414, 442, 583, 754, 763, 866, 903, 925, 985, 1058, 1068, 1072, 1086, 1126, 1153, 1172, 1181, 1214, 1248, 1269, 1312, 1318, 1328, 1346, 1414, 1417, 1426, 1437, 1467, 1492, 1495, 1498, 1499, 1508, 1511, 1514, 1516, 1522, 1530, 2921, 2931, 2936, 2937, 2971, 3024, 3036, 3071, 3074, 3086, 3086, 3110, 3118, 3123, 3148, 3537
Zero-point energy: 588 kJ/mol
Entropy at 298.15 K (vibrations below 60 cm^-1 counted as 60): 418.6 J/(mol K)
Rotational constants (GHz): 4.471, 0.794, 0.784

**CCCNCO, C4H11NO**

Frequencies (harmonic, cm-1): 78, 95, 142, 218, 239, 290, 369, 406, 566, 762, 768, 904, 907, 963, 1009, 1058, 1087, 1148, 1162, 1197, 1254, 1303, 1336, 1343, 1381, 1417, 1419, 1428, 1499, 1505, 1509, 1512, 1516, 1525, 2955, 3029, 3036, 3041, 3043, 3083, 3110, 3120, 3132, 3528, 3853
Zero-point energy: 408 kJ/mol
Entropy at 298.15 K (vibrations below 60 cm^-1 counted as 60): 360.5 J/(mol K)
Rotational constants (GHz): 10.089, 1.420, 1.324

**CCCNCOC(C)=O, C6H13NO2**

Frequencies (harmonic, cm-1): 44, 48, 63, 81, 115, 156, 209, 237, 281, 344, 407, 438, 548, 608, 694, 761, 776, 841, 900, 910, 945, 996, 1034, 1072, 1073, 1097, 1160, 1207, 1233, 1275, 1288, 1319, 1338, 1357, 1402, 1418, 1420, 1433, 1481, 1489, 1496, 1500, 1508, 1513, 1522, 1528, 1782, 2978, 3030, 3037, 3047, 3064, 3082, 3098, 3111, 3120, 3142, 3163, 3180, 3556
Zero-point energy: 508 kJ/mol
Entropy at 298.15 K (vibrations below 60 cm^-1 counted as 60): 438.3 J/(mol K)
Rotational constants (GHz): 3.051, 0.713, 0.671